Computed conformers (gas phase, atoms numbered as in the SMILES, hydrogens last, ±0.4 kJ/mol)

CSc1cc(C(C)=O)cc(C=O)n1:

conformer	shape	ΔE (kJ/mol)
1	C1-S2-C3-C4 -180°; C4-C5-C6-C7 178°; C9-C10-C11-O12 1°	0.00
2	C1-S2-C3-C4 179°; C4-C5-C6-C7 0°; C9-C10-C11-O12 0°	2.72
3	C1-S2-C3-C4 180°; C4-C5-C6-C7 0°; C9-C10-C11-O12 -179°	12.01

CC(C)[C@]1(CNc2ccccc2)C[C@H]2CCNC[C@H]2CN1:

conformer	shape	ΔE (kJ/mol)
1	C1-C2-C4-C5 173°; C2-C4-C5-N6 58°; C4-C5-N6-C7 174°; C5-N6-C7-C8 -162°	0.00
2	C1-C2-C4-C5 48°; C2-C4-C5-N6 68°; C4-C5-N6-C7 -120°; C5-N6-C7-C8 -26°	9.77
3	C1-C2-C4-C5 171°; C2-C4-C5-N6 57°; C4-C5-N6-C7 177°; C5-N6-C7-C8 20°	14.02
4	C1-C2-C4-C5 57°; C2-C4-C5-N6 155°; C4-C5-N6-C7 -95°; C5-N6-C7-C8 12°; C2 on C4 equatorial; C5 on C4 axial; C15 on C14 axial; C18 on C19 equatorial; C13 on C14 equatorial; C20 on C19 axial	22.07

CC(C)[C@]1(CNc2ccccc2)C[C@H]2CCNC[C@@H]2CN1:

conformer	shape	ΔE (kJ/mol)
1	C1-C2-C4-C5 -54°; C2-C4-C5-N6 176°; C4-C5-N6-C7 111°; C5-N6-C7-C8 159°; C2 on C4 axial; C5 on C4 equatorial; C15 on C14 equatorial; C18 on C19 equatorial; C13 on C14 equatorial; C20 on C19 equatorial	0.00
2	C1-C2-C4-C5 69°; C2-C4-C5-N6 174°; C4-C5-N6-C7 -117°; C5-N6-C7-C8 -149°; C2 on C4 axial; C5 on C4 equatorial; C15 on C14 equatorial; C18 on C19 equatorial; C13 on C14 equatorial; C20 on C19 equatorial	1.18
3	C1-C2-C4-C5 -52°; C2-C4-C5-N6 179°; C4-C5-N6-C7 -175°; C5-N6-C7-C8 16°; C2 on C4 axial; C5 on C4 equatorial; C15 on C14 equatorial; C18 on C19 equatorial; C13 on C14 equatorial; C20 on C19 equatorial	2.41
4	C1-C2-C4-C5 -55°; C2-C4-C5-N6 83°; C4-C5-N6-C7 -144°; C5-N6-C7-C8 -24°; C2 on C4 axial; C5 on C4 equatorial; C15 on C14 equatorial; C18 on C19 equatorial; C13 on C14 equatorial; C20 on C19 equatorial	3.80
5	C1-C2-C4-C5 82°; C2-C4-C5-N6 -64°; C4-C5-N6-C7 -175°; C5-N6-C7-C8 162°; C2 on C4 axial; C5 on C4 equatorial; C15 on C14 equatorial; C18 on C19 equatorial; C13 on C14 equatorial; C20 on C19 equatorial	8.63

CC(C)[C@]1(CNc2ccccc2)C[C@@H]2CCNC[C@H]2CN1:

conformer	shape	ΔE (kJ/mol)
1	C1-C2-C4-C5 -167°; C2-C4-C5-N6 64°; C4-C5-N6-C7 -104°; C5-N6-C7-C8 146°; C2 on C4 equatorial; C5 on C4 axial; C15 on C14 equatorial; C18 on C19 equatorial; C13 on C14 equatorial; C20 on C19 equatorial; hydrogen bond N6-H···N21 2.28 Å	0.00
2	C1-C2-C4-C5 53°; C2-C4-C5-N6 176°; C4-C5-N6-C7 -174°; C5-N6-C7-C8 163°	13.22
3	C1-C2-C4-C5 -52°; C2-C4-C5-N6 -166°; C4-C5-N6-C7 -85°; C5-N6-C7-C8 158°; C2 on C4 equatorial; C5 on C4 axial; C15 on C14 equatorial; C18 on C19 equatorial; C13 on C14 equatorial; C20 on C19 equatorial	22.32
4	C1-C2-C4-C5 -173°; C2-C4-C5-N6 176°; C4-C5-N6-C7 -179°; C5-N6-C7-C8 -19°	22.61
5	C1-C2-C4-C5 -47°; C2-C4-C5-N6 -55°; C4-C5-N6-C7 -119°; C5-N6-C7-C8 -157°	29.50